## Bond strengths, calculated (isolated molecules, 298.15 K, machine-learned potential, ±2 kJ/mol)

### O=C(O)CNC(=O)OCCc1ccccc1

{"bond": "C-C", "radicals_formed": "[CH2]OC(=O)NCC(=O)O + [CH2]c1ccccc1 (benzyl radical)", "bond_dissociation_enthalpy_kj_per_mol": 328.9}
{"bond": "C-H", "radicals_formed": "O=C(O)[CH]NC(=O)OCCc1ccccc1 + [H] (hydrogen atom)", "bond_dissociation_enthalpy_kj_per_mol": 356.5}
{"bond": "C-C", "radicals_formed": "O=[C]O + [CH2]NC(=O)OCCc1ccccc1", "bond_dissociation_enthalpy_kj_per_mol": 362.6}
{"bond": "C-H", "radicals_formed": "O=C(O)CNC(=O)OC[CH]c1ccccc1 + [H] (hydrogen atom)", "bond_dissociation_enthalpy_kj_per_mol": 380.2}
{"bond": "C-O", "radicals_formed": "[O]C(=O)NCC(=O)O + [CH2]Cc1ccccc1", "bond_dissociation_enthalpy_kj_per_mol": 384.4}
{"bond": "C-N", "radicals_formed": "[CH2]C(=O)O + [NH]C(=O)OCCc1ccccc1", "bond_dissociation_enthalpy_kj_per_mol": 386.7}
{"bond": "C-H", "radicals_formed": "O=C(O)CNC(=O)O[CH]Cc1ccccc1 + [H] (hydrogen atom)", "bond_dissociation_enthalpy_kj_per_mol": 416.2}
{"bond": "C-O", "radicals_formed": "O=[C]NCC(=O)O + [O]CCc1ccccc1", "bond_dissociation_enthalpy_kj_per_mol": 421.6}
{"bond": "C-N", "radicals_formed": "[NH]CC(=O)O + O=[C]OCCc1ccccc1", "bond_dissociation_enthalpy_kj_per_mol": 428.0}
{"bond": "C-C", "radicals_formed": "[CH2]COC(=O)NCC(=O)O + [c]1ccccc1 (phenyl radical)", "bond_dissociation_enthalpy_kj_per_mol": 438.6}
{"bond": "C-O", "radicals_formed": "O=[C]CNC(=O)OCCc1ccccc1 + [OH] (hydroxyl radical)", "bond_dissociation_enthalpy_kj_per_mol": 459.6}
{"bond": "N-H", "radicals_formed": "O=C(O)C[N]C(=O)OCCc1ccccc1 + [H] (hydrogen atom)", "bond_dissociation_enthalpy_kj_per_mol": 460.0}
{"bond": "O-H", "radicals_formed": "[O]C(=O)CNC(=O)OCCc1ccccc1 + [H] (hydrogen atom)", "bond_dissociation_enthalpy_kj_per_mol": 463.5}
{"bond": "C-H", "radicals_formed": "O=C(O)CNC(=O)OCCc1[c]cccc1 + [H] (hydrogen atom)", "bond_dissociation_enthalpy_kj_per_mol": 469.6}
{"bond": "C-H", "radicals_formed": "O=C(O)CNC(=O)OCCc1c[c]ccc1 + [H] (hydrogen atom)", "bond_dissociation_enthalpy_kj_per_mol": 470.4}
{"bond": "C-H", "radicals_formed": "O=C(O)CNC(=O)OCCc1cc[c]cc1 + [H] (hydrogen atom)", "bond_dissociation_enthalpy_kj_per_mol": 471.6}

### O=C(O)CNC(=O)OCCl

{"bond": "C-Cl", "radicals_formed": "[CH2]OC(=O)NCC(=O)O + [Cl] (chlorine atom)", "bond_dissociation_enthalpy_kj_per_mol": 344.3}
{"bond": "C-H", "radicals_formed": "O=C(O)[CH]NC(=O)OCCl + [H] (hydrogen atom)", "bond_dissociation_enthalpy_kj_per_mol": 356.8}
{"bond": "C-O", "radicals_formed": "[O]C(=O)NCC(=O)O + [CH2]Cl", "bond_dissociation_enthalpy_kj_per_mol": 363.3}
{"bond": "C-C", "radicals_formed": "O=[C]O + [CH2]NC(=O)OCCl", "bond_dissociation_enthalpy_kj_per_mol": 364.2}
{"bond": "C-N", "radicals_formed": "[CH2]C(=O)O + [NH]C(=O)OCCl", "bond_dissociation_enthalpy_kj_per_mol": 387.0}
{"bond": "C-O", "radicals_formed": "O=[C]NCC(=O)O + [O]CCl", "bond_dissociation_enthalpy_kj_per_mol": 402.3}
{"bond": "C-H", "radicals_formed": "O=C(O)CNC(=O)O[CH]Cl + [H] (hydrogen atom)", "bond_dissociation_enthalpy_kj_per_mol": 410.8}
{"bond": "C-N", "radicals_formed": "[NH]CC(=O)O + O=[C]OCCl", "bond_dissociation_enthalpy_kj_per_mol": 428.8}
{"bond": "C-O", "radicals_formed": "O=[C]CNC(=O)OCCl + [OH] (hydroxyl radical)", "bond_dissociation_enthalpy_kj_per_mol": 459.3}
{"bond": "N-H", "radicals_formed": "O=C(O)C[N]C(=O)OCCl + [H] (hydrogen atom)", "bond_dissociation_enthalpy_kj_per_mol": 460.3}
{"bond": "O-H", "radicals_formed": "[O]C(=O)CNC(=O)OCCl + [H] (hydrogen atom)", "bond_dissociation_enthalpy_kj_per_mol": 464.7}

### O=C(O)CNC(=O)OCO

{"bond": "C-H", "radicals_formed": "O=C(O)[CH]NC(=O)OCO + [H] (hydrogen atom)", "bond_dissociation_enthalpy_kj_per_mol": 352.3}
{"bond": "C-C", "radicals_formed": "O=[C]O + [CH2]NC(=O)OCO", "bond_dissociation_enthalpy_kj_per_mol": 360.6}
{"bond": "C-N", "radicals_formed": "[CH2]C(=O)O + [NH]C(=O)OCO", "bond_dissociation_enthalpy_kj_per_mol": 389.2}
{"bond": "C-O", "radicals_formed": "[O]C(=O)NCC(=O)O + [CH2]O", "bond_dissociation_enthalpy_kj_per_mol": 395.4}
{"bond": "C-H", "radicals_formed": "O=C(O)CNC(=O)O[CH]O + [H] (hydrogen atom)", "bond_dissociation_enthalpy_kj_per_mol": 413.9}
{"bond": "C-O", "radicals_formed": "O=[C]NCC(=O)O + [O]CO", "bond_dissociation_enthalpy_kj_per_mol": 416.7}
{"bond": "C-O", "radicals_formed": "[CH2]OC(=O)NCC(=O)O + [OH] (hydroxyl radical)", "bond_dissociation_enthalpy_kj_per_mol": 424.0}
{"bond": "C-N", "radicals_formed": "[NH]CC(=O)O + O=[C]OCO", "bond_dissociation_enthalpy_kj_per_mol": 432.4}
{"bond": "O-H", "radicals_formed": "[O]COC(=O)NCC(=O)O + [H] (hydrogen atom)", "bond_dissociation_enthalpy_kj_per_mol": 450.1}
{"bond": "C-O", "radicals_formed": "O=[C]CNC(=O)OCO + [OH] (hydroxyl radical)", "bond_dissociation_enthalpy_kj_per_mol": 461.3}
{"bond": "N-H", "radicals_formed": "O=C(O)C[N]C(=O)OCO + [H] (hydrogen atom)", "bond_dissociation_enthalpy_kj_per_mol": 461.9}
{"bond": "O-H", "radicals_formed": "[O]C(=O)CNC(=O)OCO + [H] (hydrogen atom)", "bond_dissociation_enthalpy_kj_per_mol": 466.4}

### O=C(O)CNC(=O)OC[N+](=O)[O-]

{"bond": "C-N", "radicals_formed": "[CH2]OC(=O)NCC(=O)O + O=[N+][O-]", "bond_dissociation_enthalpy_kj_per_mol": 249.2}
{"bond": "C-H", "radicals_formed": "O=C(O)[CH]NC(=O)OC[N+](=O)[O-] + [H] (hydrogen atom)", "bond_dissociation_enthalpy_kj_per_mol": 357.2}
{"bond": "C-C", "radicals_formed": "O=[C]O + [CH2]NC(=O)OC[N+](=O)[O-]", "bond_dissociation_enthalpy_kj_per_mol": 362.4}
{"bond": "C-O", "radicals_formed": "[O]C(=O)NCC(=O)O + [CH2][N+](=O)[O-]", "bond_dissociation_enthalpy_kj_per_mol": 372.6}
{"bond": "C-N", "radicals_formed": "[CH2]C(=O)O + [NH]C(=O)OC[N+](=O)[O-]", "bond_dissociation_enthalpy_kj_per_mol": 392.8}
{"bond": "C-O", "radicals_formed": "O=[C]NCC(=O)O + [O]C[N+](=O)[O-]", "bond_dissociation_enthalpy_kj_per_mol": 416.8}
{"bond": "C-H", "radicals_formed": "O=C(O)CNC(=O)O[CH][N+](=O)[O-] + [H] (hydrogen atom)", "bond_dissociation_enthalpy_kj_per_mol": 417.3}
{"bond": "C-N", "radicals_formed": "[NH]CC(=O)O + O=[C]OC[N+](=O)[O-]", "bond_dissociation_enthalpy_kj_per_mol": 444.1}
{"bond": "C-O", "radicals_formed": "O=[C]CNC(=O)OC[N+](=O)[O-] + [OH] (hydroxyl radical)", "bond_dissociation_enthalpy_kj_per_mol": 465.7}
{"bond": "O-H", "radicals_formed": "[O]C(=O)CNC(=O)OC[N+](=O)[O-] + [H] (hydrogen atom)", "bond_dissociation_enthalpy_kj_per_mol": 469.2}
{"bond": "N-H", "radicals_formed": "O=C(O)C[N]C(=O)OC[N+](=O)[O-] + [H] (hydrogen atom)", "bond_dissociation_enthalpy_kj_per_mol": 472.0}

### O=C(O)COC(=O)NCC(F)(F)F

{"bond": "C-O", "radicals_formed": "[CH2]C(=O)O + [O]C(=O)NCC(F)(F)F", "bond_dissociation_enthalpy_kj_per_mol": 353.3}
{"bond": "C-C", "radicals_formed": "O=[C]O + [CH2]OC(=O)NCC(F)(F)F", "bond_dissociation_enthalpy_kj_per_mol": 377.3}
{"bond": "C-C", "radicals_formed": "[CH2]NC(=O)OCC(=O)O + F[C](F)F", "bond_dissociation_enthalpy_kj_per_mol": 390.4}
{"bond": "C-H", "radicals_formed": "O=C(O)[CH]OC(=O)NCC(F)(F)F + [H] (hydrogen atom)", "bond_dissociation_enthalpy_kj_per_mol": 394.3}
{"bond": "C-H", "radicals_formed": "O=C(O)COC(=O)N[CH]C(F)(F)F + [H] (hydrogen atom)", "bond_dissociation_enthalpy_kj_per_mol": 399.6}
{"bond": "C-N", "radicals_formed": "[NH]C(=O)OCC(=O)O + [CH2]C(F)(F)F", "bond_dissociation_enthalpy_kj_per_mol": 408.9}
{"bond": "C-O", "radicals_formed": "[O]CC(=O)O + O=[C]NCC(F)(F)F", "bond_dissociation_enthalpy_kj_per_mol": 425.6}
{"bond": "C-N", "radicals_formed": "O=[C]OCC(=O)O + [NH]CC(F)(F)F", "bond_dissociation_enthalpy_kj_per_mol": 436.2}
{"bond": "C-O", "radicals_formed": "O=[C]COC(=O)NCC(F)(F)F + [OH] (hydroxyl radical)", "bond_dissociation_enthalpy_kj_per_mol": 457.7}
{"bond": "N-H", "radicals_formed": "O=C(O)COC(=O)[N]CC(F)(F)F + [H] (hydrogen atom)", "bond_dissociation_enthalpy_kj_per_mol": 458.2}
{"bond": "O-H", "radicals_formed": "[O]C(=O)COC(=O)NCC(F)(F)F + [H] (hydrogen atom)", "bond_dissociation_enthalpy_kj_per_mol": 467.0}
{"bond": "C-F", "radicals_formed": "O=C(O)COC(=O)NC[C](F)F + [F] (fluorine atom)", "bond_dissociation_enthalpy_kj_per_mol": 535.6}

### O=C(O)COC(=O)NCC1CC1

{"bond": "C-O", "radicals_formed": "[CH2]C(=O)O + [O]C(=O)NCC1CC1", "bond_dissociation_enthalpy_kj_per_mol": 347.3}
{"bond": "C-C", "radicals_formed": "O=[C]O + [CH2]OC(=O)NCC1CC1", "bond_dissociation_enthalpy_kj_per_mol": 376.3}
{"bond": "C-H", "radicals_formed": "O=C(O)[CH]OC(=O)NCC1CC1 + [H] (hydrogen atom)", "bond_dissociation_enthalpy_kj_per_mol": 384.0}
{"bond": "C-H", "radicals_formed": "O=C(O)COC(=O)N[CH]C1CC1 + [H] (hydrogen atom)", "bond_dissociation_enthalpy_kj_per_mol": 390.8}
{"bond": "C-C", "radicals_formed": "[CH2]NC(=O)OCC(=O)O + [CH]1CC1", "bond_dissociation_enthalpy_kj_per_mol": 391.5}
{"bond": "C-N", "radicals_formed": "[NH]C(=O)OCC(=O)O + [CH2]C1CC1", "bond_dissociation_enthalpy_kj_per_mol": 396.2}
{"bond": "C-O", "radicals_formed": "[O]CC(=O)O + O=[C]NCC1CC1", "bond_dissociation_enthalpy_kj_per_mol": 421.2}
{"bond": "C-N", "radicals_formed": "O=[C]OCC(=O)O + [NH]CC1CC1", "bond_dissociation_enthalpy_kj_per_mol": 435.6}
{"bond": "C-H", "radicals_formed": "O=C(O)COC(=O)NC[C]1CC1 + [H] (hydrogen atom)", "bond_dissociation_enthalpy_kj_per_mol": 450.2}
{"bond": "N-H", "radicals_formed": "O=C(O)COC(=O)[N]CC1CC1 + [H] (hydrogen atom)", "bond_dissociation_enthalpy_kj_per_mol": 452.1}
{"bond": "C-H", "radicals_formed": "O=C(O)COC(=O)NCC1[CH]C1 + [H] (hydrogen atom)", "bond_dissociation_enthalpy_kj_per_mol": 454.7}
{"bond": "C-O", "radicals_formed": "O=[C]COC(=O)NCC1CC1 + [OH] (hydroxyl radical)", "bond_dissociation_enthalpy_kj_per_mol": 456.7}
{"bond": "O-H", "radicals_formed": "[O]C(=O)COC(=O)NCC1CC1 + [H] (hydrogen atom)", "bond_dissociation_enthalpy_kj_per_mol": 464.1}